**Conformers, computed (isolated molecules, atoms numbered as in the SMILES, hydrogens last, machine-learned potential, ±0.4 kJ/mol)**

**N#C[C@@H]1N[C@@H]1CN**

conformer: shape | ΔE (kJ/mol)
1: N4-C5-C6-N7 -21°; C5-C6-N7-H13 -92°; hydrogen bond N4-H···N7 2.22 Å | 0.0
2: N4-C5-C6-N7 -157°; C5-C6-N7-H13 74° | 4.3
3: N4-C5-C6-N7 80°; C5-C6-N7-H13 173° | 4.4
4: N4-C5-C6-N7 -156°; C5-C6-N7-H13 61° | 7.1
5: N4-C5-C6-N7 -151°; C5-C6-N7-H13 -57° | 7.7

**N#C[C@@H]1N[C@H]1CN**

1: N4-C5-C6-N7 39°; C5-C6-N7-H13 -63° | 0.0
2: N4-C5-C6-N7 40°; C5-C6-N7-H13 -148° | 2.9
3: N4-C5-C6-N7 -78°; C5-C6-N7-H13 -175° | 3.2
4: N4-C5-C6-N7 160°; C5-C6-N7-H13 -69° | 6.7
5: N4-C5-C6-N7 155°; C5-C6-N7-H13 61° | 7.1

**N#C[C@@H]1N[C@@H]1F**

conformer: shape; ΔE (kJ/mol)
1: differs in other angles; 0.0
2: differs in other angles; 0.9

**N#C[C@@H]1N[C@H]1F**

1: differs in other angles; 0.0
2: differs in other angles; 5.1